Reaction thermochemistry, computed (gas phase, 298.15 K, ±0.4 to 1.1 kcal/mol)

{"reaction": "CC(=O)Nc1cccc(C(=O)NCOC(C)=O)c1 + nitric acid (O[N+](=O)[O-]) ⇌ CC(=O)Nc1cccc(C(=O)NCOC(C)=O)c1[N+](=O)[O-] + water (O)", "type": "nitration of the aromatic ring with nitric acid", "delta_h_kcal_per_mol": -25.3, "gibbs_energy_of_reaction_kcal_per_mol": -22.9}
{"reaction": "CC(=O)Nc1cccc(C(=O)NCOC(C)=O)c1 + nitric acid (O[N+](=O)[O-]) ⇌ CC(=O)Nc1cc(C(=O)NCOC(C)=O)cc([N+](=O)[O-])c1 + water (O)", "type": "nitration of the aromatic ring with nitric acid", "delta_h_kcal_per_mol": -28.9, "gibbs_energy_of_reaction_kcal_per_mol": -27.4}
{"reaction": "CSCNc1cccc(C(C)C)c1 + chlorine (ClCl) ⇌ CSCNc1ccc(Cl)c(C(C)C)c1 + hydrogen chloride (Cl)", "type": "chlorination of the aromatic ring", "delta_h_kcal_per_mol": -28.7, "gibbs_energy_of_reaction_kcal_per_mol": -28.1}
{"reaction": "CSCNc1cccc(C(C)C)c1 + nitric acid (O[N+](=O)[O-]) ⇌ CSCNc1cc(C(C)C)cc([N+](=O)[O-])c1 + water (O)", "type": "nitration of the aromatic ring with nitric acid", "delta_h_kcal_per_mol": -32.3, "gibbs_energy_of_reaction_kcal_per_mol": -30.5}
{"reaction": "CSCC=N + hydrogen ([H][H]) ⇌ CSCCN", "type": "hydrogenation of the C=N bond", "delta_h_kcal_per_mol": -22.2, "gibbs_energy_of_reaction_kcal_per_mol": -13.4}
{"reaction": "CSCC=N + chlorine (ClCl) ⇌ N=CCSCCl + hydrogen chloride (Cl)", "type": "chlorination of a saturated carbon", "delta_h_kcal_per_mol": -26.8, "gibbs_energy_of_reaction_kcal_per_mol": -25.8}
{"reaction": "CSc1ncc(Cl)cn1 + chlorine (ClCl) ⇌ CSc1ncc(Cl)c(Cl)n1 + hydrogen chloride (Cl)", "type": "chlorination of the aromatic ring", "delta_h_kcal_per_mol": -29.3, "gibbs_energy_of_reaction_kcal_per_mol": -28.7}
{"reaction": "CSc1ncc(Cl)cn1 + chlorine (ClCl) ⇌ ClCSc1ncc(Cl)cn1 + hydrogen chloride (Cl)", "type": "chlorination of a saturated carbon", "delta_h_kcal_per_mol": -25.6, "gibbs_energy_of_reaction_kcal_per_mol": -24.9}
{"reaction": "COc1cscc1C(F)(F)F + chlorine (ClCl) ⇌ FC(F)(F)c1cscc1OCCl + hydrogen chloride (Cl)", "type": "chlorination of a saturated carbon", "delta_h_kcal_per_mol": -29.4, "gibbs_energy_of_reaction_kcal_per_mol": -28.7}
{"reaction": "COc1cscc1C(F)(F)F + nitric acid (O[N+](=O)[O-]) ⇌ COc1csc([N+](=O)[O-])c1C(F)(F)F + water (O)", "type": "nitration of the aromatic ring with nitric acid", "delta_h_kcal_per_mol": -17.2, "gibbs_energy_of_reaction_kcal_per_mol": -15.3}
{"reaction": "COC(C)CO + methane (C) ⇌ methanol (CO) + COC(C)C", "type": "exchange of groups with methane", "delta_h_kcal_per_mol": 7.2, "gibbs_energy_of_reaction_kcal_per_mol": 5.0}
{"reaction": "COC(C)CO ⇌ C=C(C)OC + water (O)", "type": "loss of water", "delta_h_kcal_per_mol": 3.8, "gibbs_energy_of_reaction_kcal_per_mol": -6.8}